**Calculated geometry and vibrations (gas phase, Å, at the energy minimum)**

**C=C[C@H](C[C@H](C=C)[C@@H]1CO1)c1ccco1, C13H16O2**

Frequencies (harmonic, cm-1): 26, 44, 57, 74, 76, 84, 104, 146, 203, 210, 237, 280, 314, 366, 388, 437, 484, 530, 561, 611, 637, 666, 697, 747, 764, 818, 837, 864, 875, 887, 898, 924, 936, 944, 967, 971, 985, 1022, 1023, 1026, 1028, 1038, 1097, 1101, 1111, 1147, 1164, 1175, 1183, 1191, 1224, 1244, 1266, 1290, 1298, 1315, 1325, 1327, 1336, 1364, 1394, 1423, 1440, 1455, 1462, 1502, 1536, 1549, 1637, 1690, 1691, 3028, 3031, 3040, 3102, 3117, 3125, 3129, 3143, 3147, 3160, 3208, 3235, 3244, 3254, 3266, 3292
Zero-point energy: 163.3 kcal/mol
Entropy at 298.15 K (vibrations below 60 cm^-1 counted as 60): 518.3 J/(mol K)
Rotational constants (GHz): 0.733, 0.439, 0.387

31
C13H16O2
C 1.604 -2.623 0.010
C -0.560 0.273 1.639
O -1.830 0.707 1.401
H -0.594 -1.295 -0.400
H 2.558 -3.111 0.143
H 2.336 -1.182 -1.320
H 1.436 0.349 1.103
H 0.757 -3.021 0.554
C 0.704 2.330 1.166
C -2.648 0.028 2.249
C -1.934 -0.825 3.020
C 1.469 -1.566 -0.790
H 0.297 -1.183 2.999
H 0.765 4.372 0.688
C 0.176 -0.843 -1.034
H -2.327 -1.485 3.773
H -3.694 0.263 2.180
C 0.287 0.640 -0.686
H -0.371 -2.127 -2.722
H 1.121 1.084 -1.235
O -1.276 -0.245 -3.003
H 0.552 0.772 -3.376
H -0.625 1.148 -1.000
C 0.037 -0.160 -3.569
H 0.125 -0.549 -4.575
C -0.250 -1.078 -2.468
H 0.396 3.239 -0.720
C -0.567 -0.666 2.619
C 0.618 3.363 0.330
H 0.916 2.516 2.213
C 0.523 0.876 0.807

**C=C[C@H](C[C@H](C=C)[C@H]1CO1)c1ccco1, C13H16O2**

Frequencies (harmonic, cm-1): 20, 45, 57, 62, 70, 80, 106, 156, 184, 201, 245, 304, 307, 367, 379, 420, 453, 489, 532, 611, 645, 659, 684, 745, 767, 830, 849, 857, 880, 889, 900, 927, 936, 943, 946, 971, 993, 1017, 1021, 1032, 1059, 1093, 1100, 1110, 1123, 1152, 1158, 1167, 1182, 1190, 1219, 1239, 1265, 1274, 1288, 1292, 1318, 1322, 1333, 1368, 1385, 1426, 1453, 1459, 1467, 1497, 1534, 1548, 1630, 1690, 1693, 3031, 3039, 3060, 3081, 3111, 3115, 3131, 3140, 3144, 3149, 3209, 3236, 3237, 3250, 3264, 3290
Zero-point energy: 163.1 kcal/mol
Entropy at 298.15 K (vibrations below 60 cm^-1 counted as 60): 522.4 J/(mol K)
Rotational constants (GHz): 0.750, 0.415, 0.351

31
C13H16O2
C -3.138 1.416 -1.625
H -1.604 -1.395 -0.500
C 0.263 1.538 1.641
H 2.080 -3.973 1.630
H 2.674 -2.251 1.382
C 0.593 3.585 0.830
H -1.178 -0.803 1.097
H 0.268 0.668 2.275
C -0.896 -0.762 0.042
H -0.638 0.735 -1.482
C -0.274 1.621 0.396
H 2.483 -0.273 -1.728
H 2.034 -1.204 -3.261
H 0.210 -2.295 -2.085
C 0.516 -1.335 -0.121
H -0.013 -3.427 0.354
C -2.493 1.069 -0.514
H 0.826 4.601 0.572
H 1.240 -0.629 0.291
C 0.845 -1.586 -1.562
C 0.628 -2.610 0.673
H 1.343 3.132 2.817
C 1.839 -2.940 1.416
C 0.831 2.824 1.923
H -4.186 1.681 -1.607
H -2.630 1.452 -2.580
C 1.840 -0.992 -2.220
O 0.676 -2.441 2.093
O -0.078 2.871 -0.113
H -3.018 1.051 0.436
C -1.042 0.673 -0.468

**COC(F)(F)[C@@H](NC1(O)CCCC1)c1nc(Cl)c[nH]1, C11H16ClF2N3O2**

Frequencies (harmonic, cm-1): 33, 43, 48, 57, 64, 73, 86, 110, 152, 158, 181, 208, 222, 240, 279, 297, 311, 346, 386, 390, 409, 482, 504, 525, 551, 558, 592, 618, 648, 660, 667, 703, 731, 749, 753, 770, 815, 835, 871, 877, 902, 947, 980, 985, 1022, 1025, 1029, 1042, 1070, 1109, 1119, 1135, 1156, 1172, 1188, 1197, 1217, 1222, 1237, 1241, 1258, 1265, 1272, 1292, 1315, 1327, 1332, 1343, 1356, 1369, 1384, 1437, 1476, 1480, 1485, 1495, 1496, 1506, 1522, 1524, 1533, 1543, 1577, 3049, 3062, 3068, 3068, 3074, 3079, 3096, 3106, 3118, 3132, 3155, 3177, 3296, 3536, 3656, 3716
Zero-point energy: 175.8 kcal/mol
Entropy at 298.15 K (vibrations below 60 cm^-1 counted as 60): 589.8 J/(mol K)
Rotational constants (GHz): 0.351, 0.288, 0.173

35
C11H16ClF2N3O2
C -0.356 -1.425 -0.698
H 1.753 -1.914 -0.455
H -1.905 -2.699 0.041
H 0.893 2.621 3.973
N -1.147 1.799 -1.196
H -0.620 -0.084 -2.082
H 0.641 -2.721 0.662
H 2.532 2.998 3.391
H -1.596 -0.124 0.240
H -1.419 -4.468 -1.483
H 1.176 -3.371 -2.254
H 0.925 3.359 0.607
C 0.517 0.907 1.960
C -0.930 -3.527 -1.724
H -0.253 4.980 -1.028
C -0.424 3.922 -0.962
N 0.244 3.101 -0.085
C 0.776 -2.387 -0.367
H -1.056 -3.357 -2.791
C -1.536 -2.363 -0.929
H 0.889 -4.491 -0.933
C 0.578 -3.540 -1.362
H 2.155 1.361 3.970
O 1.435 1.906 2.096
O 0.021 -0.788 -1.916
C 0.265 0.620 0.482
F -0.639 1.244 2.587
Cl -2.370 3.510 -2.866
H 1.230 0.321 0.070
C -0.221 1.843 -0.256
F 0.955 -0.210 2.576
N -0.658 -0.483 0.361
C 1.766 2.234 3.454
C -1.269 3.087 -1.631
H -2.349 -1.858 -1.451